Computed enthalpies of homolysis (isolated molecules, 298.15 K, some bonds left out, ±0.5 kcal/mol):

CC(C)(C)c1nc(C#N)c[nH]1

bond,radicals formed,enthalpy of homolysis (kcal/mol)
C-C,methyl radical ([CH3]) + C[C](C)c1nc(C#N)c[nH]1,76.1
C-C,tert-butyl radical (C[C](C)C) + N#Cc1c[nH][c]n1,108.2
C-C,CC(C)(C)c1n[c]c[nH]1 + [C]#N,139.0
C-H,[CH2]C(C)(C)c1nc(C#N)c[nH]1 + hydrogen atom ([H]),101.7
C-H,CC(C)(C)c1nc(C#N)[c][nH]1 + hydrogen atom ([H]),121.2
N-H,CC(C)(C)C1=NC(C#N)=C[N]1 + hydrogen atom ([H]),95.5

CC(C)(C)c1nc(C(F)(F)F)c[nH]1

bond,radicals formed,enthalpy of homolysis (kcal/mol)
C-C,methyl radical ([CH3]) + C[C](C)c1nc(C(F)(F)F)c[nH]1,76.0
C-C,tert-butyl radical (C[C](C)C) + FC(F)(F)c1c[nH][c]n1,107.9
C-C,CC(C)(C)c1n[c]c[nH]1 + F[C](F)F,116.2
C-F,CC(C)(C)c1nc([C](F)F)c[nH]1 + fluorine atom ([F]),121.7
C-H,[CH2]C(C)(C)c1nc(C(F)(F)F)c[nH]1 + hydrogen atom ([H]),101.7
C-H,CC(C)(C)c1nc(C(F)(F)F)[c][nH]1 + hydrogen atom ([H]),121.4
N-H,CC(C)(C)C1=NC(C(F)(F)F)=C[N]1 + hydrogen atom ([H]),97.3

CC(C)(C)c1nc(C(N)=O)c[nH]1

bond,radicals formed,enthalpy of homolysis (kcal/mol)
C-C,methyl radical ([CH3]) + C[C](C)c1nc(C(N)=O)c[nH]1,75.7
C-C,tert-butyl radical (C[C](C)C) + NC(=O)c1c[nH][c]n1,107.0
C-C,CC(C)(C)c1n[c]c[nH]1 + N[C]=O,110.9
C-N,CC(C)(C)c1nc([C]=O)c[nH]1 + amino radical ([NH2]),102.7
C-H,[CH2]C(C)(C)c1nc(C(N)=O)c[nH]1 + hydrogen atom ([H]),101.7
C-H,CC(C)(C)c1nc(C(N)=O)[c][nH]1 + hydrogen atom ([H]),121.7
N-H,CC(C)(C)C1=NC(C(N)=O)=C[N]1 + hydrogen atom ([H]),94.7

CC(C)(C)c1nc(CO)c[nH]1

bond,radicals formed,enthalpy of homolysis (kcal/mol)
C-C,methyl radical ([CH3]) + C[C](C)c1nc(CO)c[nH]1,75.7
C-C,tert-butyl radical (C[C](C)C) + OCc1c[nH][c]n1,106.8
C-C,CC(C)(C)c1n[c]c[nH]1 + [CH2]O,106.6
C-O,[CH2]c1c[nH]c(C(C)(C)C)n1 + hydroxyl radical ([OH]),83.6
C-H,[CH2]C(C)(C)c1nc(CO)c[nH]1 + hydrogen atom ([H]),102.0
C-H,CC(C)(C)c1nc([CH]O)c[nH]1 + hydrogen atom ([H]),83.2
O-H,CC(C)(C)c1nc(C[O])c[nH]1 + hydrogen atom ([H]),105.6
C-H,CC(C)(C)c1nc(CO)[c][nH]1 + hydrogen atom ([H]),120.6
N-H,CC(C)(C)C1=NC(CO)=C[N]1 + hydrogen atom ([H]),91.3

CC(C)(C)c1nc(Cl)c[nH]1

bond,radicals formed,enthalpy of homolysis (kcal/mol)
C-C,methyl radical ([CH3]) + C[C](C)c1nc(Cl)c[nH]1,74.9
C-C,tert-butyl radical (C[C](C)C) + Clc1c[nH][c]n1,107.3
C-Cl,CC(C)(C)c1n[c]c[nH]1 + chlorine atom ([Cl]),100.3
C-H,[CH2]C(C)(C)c1nc(Cl)c[nH]1 + hydrogen atom ([H]),103.1
C-H,CC(C)(C)c1nc(Cl)[c][nH]1 + hydrogen atom ([H]),121.7
N-H,CC(C)(C)C1=NC(Cl)=C[N]1 + hydrogen atom ([H]),89.9

CC(C)(C)c1nc(F)c[nH]1

bond,radicals formed,enthalpy of homolysis (kcal/mol)
C-C,methyl radical ([CH3]) + C[C](C)c1nc(F)c[nH]1,74.3
C-C,tert-butyl radical (C[C](C)C) + Fc1c[nH][c]n1,107.3
C-F,CC(C)(C)c1n[c]c[nH]1 + fluorine atom ([F]),129.5
C-H,[CH2]C(C)(C)c1nc(F)c[nH]1 + hydrogen atom ([H]),101.4
C-H,CC(C)(C)c1nc(F)[c][nH]1 + hydrogen atom ([H]),122.1
N-H,CC(C)(C)C1=NC(F)=C[N]1 + hydrogen atom ([H]),89.0

CC(C)(C)c1nc(S(C)(=O)=O)c[nH]1

bond,radicals formed,enthalpy of homolysis (kcal/mol)
C-C,methyl radical ([CH3]) + C[C](C)c1nc(S(C)(=O)=O)c[nH]1,76.2
C-C,tert-butyl radical (C[C](C)C) + CS(=O)(=O)c1c[nH][c]n1,108.3
C-S,CC(C)(C)c1n[c]c[nH]1 + C[S](=O)=O,88.4
C-S,CC(C)(C)c1nc([S](=O)=O)c[nH]1 + methyl radical ([CH3]),73.2
C-H,[CH2]C(C)(C)c1nc(S(C)(=O)=O)c[nH]1 + hydrogen atom ([H]),102.0
C-H,[CH2]S(=O)(=O)c1c[nH]c(C(C)(C)C)n1 + hydrogen atom ([H]),104.6
C-H,CC(C)(C)c1nc(S(C)(=O)=O)[c][nH]1 + hydrogen atom ([H]),122.6
N-H,CC(C)(C)C1=NC(S(C)(=O)=O)=C[N]1 + hydrogen atom ([H]),97.0

CC(C)(C)c1nc(S)c[nH]1

bond,radicals formed,enthalpy of homolysis (kcal/mol)
C-C,methyl radical ([CH3]) + C[C](C)c1nc(S)c[nH]1,75.9
C-C,tert-butyl radical (C[C](C)C) + Sc1c[nH][c]n1,106.4
C-S,CC(C)(C)c1n[c]c[nH]1 + sulfanyl radical ([SH]),92.5
C-H,[CH2]C(C)(C)c1nc(S)c[nH]1 + hydrogen atom ([H]),101.6
S-H,CC(C)(C)c1nc([S])c[nH]1 + hydrogen atom ([H]),77.0
C-H,CC(C)(C)c1nc(S)[c][nH]1 + hydrogen atom ([H]),119.3
N-H,CC(C)(C)C1=NC(S)=C[N]1 + hydrogen atom ([H]),86.0